Conformers, calculated (gas phase, atoms numbered as in the SMILES, hydrogens last, ±0.1 kcal/mol)

CC#C[C@@H]1CC[C@@H](Cc2ccccc2)CC1:

conformer: shape, ΔE (kcal/mol)
- 1: C6-C7-C8-C9 -173°; C7-C8-C9-C10 74°; C3 on C4 equatorial; C8 on C7 equatorial, 0.00
- 2: C6-C7-C8-C9 -61°; C7-C8-C9-C10 -74°; C3 on C4 equatorial; C8 on C7 equatorial, 0.00
- 3: C6-C7-C8-C9 64°; C7-C8-C9-C10 91°; C3 on C4 equatorial; C8 on C7 equatorial, 0.68
- 4: C6-C7-C8-C9 -66°; C7-C8-C9-C10 -70°, 6.37

CC#C[C@@H]1CC[C@H]([S@](C)=O)CC1:

- 1: C6-C7-S8-C9 167°; C3 on C4 axial; S8 on C7 equatorial, 0.00
- 2: C6-C7-S8-C9 -71°; C3 on C4 axial; S8 on C7 equatorial, 0.40
- 3: C6-C7-S8-C9 64°; C3 on C4 axial; S8 on C7 equatorial, 0.44
- 4: C6-C7-S8-C9 161°; C3 on C4 equatorial; S8 on C7 axial, 1.09
- 5: C6-C7-S8-C9 72°; C3 on C4 equatorial; S8 on C7 axial, 2.60

CC#C[C@@H]1CC[C@@H]([S@](C)=O)CC1:

- 1: C6-C7-S8-C9 60°; C3 on C4 equatorial; S8 on C7 equatorial, 0.00
- 2: C6-C7-S8-C9 -67°, 4.17
- 3: C6-C7-S8-C9 -166°, 4.71
- 4: C6-C7-S8-C9 -78°, 4.89
- 5: C6-C7-S8-C9 -78°, 4.90

CC#C[C@@H]1CC[C@H](S)CC1:

- 1: C6-C7-S8-H20 -180°; C3 on C4 axial; S8 on C7 equatorial, 0.00
- 2: C6-C7-S8-H20 64°, 5.96
- 3: C6-C7-S8-H20 -63°, 6.23
- 4: C6-C7-S8-H20 -67°, 6.27
- 5: C6-C7-S8-H20 53°, 6.53

CC#C[C@@H]1CC[C@@H](S)CC1:

- 1: C6-C7-S8-H20 65°; C3 on C4 equatorial; S8 on C7 equatorial, 0.00
- 2: C6-C7-S8-H20 -58°; C3 on C4 equatorial; S8 on C7 equatorial, 0.19
- 3: C6-C7-S8-H20 -174°, 6.06
- 4: C6-C7-S8-H20 -47°, 6.35
- 5: C6-C7-S8-H20 63°, 6.55

CC#C[C@@H]1CC[C@@H]([N+](=O)[O-])CC1:

- 1: C6-C7-N8-O9 -120°; C3 on C4 equatorial; N8 on C7 equatorial, 0.00
- 2: C6-C7-N8-O9 68°, 5.67